Isomers, computed (isolated molecules, 298.15 K, ±1.5 kJ/mol)

C6H8ClN

| isomer | ΔH relative to the lowest isomer listed (kJ/mol) |
| --- | --- |
| ClCC1C=CNC=C1 | 71 |
| N#C[C@@H]1CCC[C@H]1Cl | 4 |
| ClCN1C=CC=CC1 | 94 |
| N#C[C@@H]1CC[C@@H](Cl)C1 | 0 |
| N#CC[C@@H]1C[C@H]1CCl | 91 |
| N#CC[C@@H]1CC[C@H]1Cl | 71 |

C13H17N3O5S

| isomer | ΔH relative to the lowest isomer listed (kJ/mol) |
| --- | --- |
| COC(=O)[C@@H]1SN[C@H]2CC[C@H](C(=O)O)N(C#CNC(C)=O)[C@@H]21 | 17 |
| COC(=O)[C@@H]1SN[C@@H]2CC[C@H](C(=O)O)N(C#CNC(C)=O)[C@@H]21 | 16 |
| COC(=O)[C@@H]1SN[C@@H]2CC[C@@H](C(=O)O)N(C#CNC(C)=O)[C@@H]21 | 12 |
| COC(=O)[C@@H]1SN[C@H]2CC[C@@H](C(=O)O)N(C#CNC(C)=O)[C@H]21 | 0 |

C7H12ClNO

| isomer | ΔH relative to the lowest isomer listed (kJ/mol) |
| --- | --- |
| C=C[C@@H](CCl)OC/C=C\N | 248 |
| NC(=O)[C@@H]1CCCC[C@H]1Cl | 0 |
| CC(=O)N[C@@H]1CC[C@@H](Cl)C1 | 35 |
| CC(=O)N[C@@H]1CC[C@H]1CCl | 111 |
| NC(=O)[C@H]1CC[C@H](Cl)CC1 | 1 |
| CC(=O)N[C@@H]1CCC[C@@H]1Cl | 33 |
| C=C(CO/C=C\Cl)N(C)C | 302 |
| NC(=O)[C@@H]1CCC[C@@H](Cl)C1 | 0 |